Computed enthalpies of homolysis (gas phase, 298.15 K, some bonds left out, ±1.9 kJ/mol)

CC(O)(C#N)CCO

bond: radicals formed; enthalpy of homolysis (kJ/mol)
C-C: methyl radical, [CH3] + N#C[C](O)CCO; 329.7
C-C: C[C](O)C#N + [CH2]CO; 337.6
C-O: C[C](C#N)CCO + hydroxyl radical, [OH]; 368.2
C-C: [CH2]C(C)(O)C#N + [CH2]O; 382.9
C-H: CC(O)(C#N)C[CH]O + hydrogen atom, [H]; 400.8
C-O: [CH2]CC(C)(O)C#N + hydroxyl radical, [OH]; 403.5
C-H: CC(O)(C#N)[CH]CO + hydrogen atom, [H]; 424.8
C-H: [CH2]C(O)(C#N)CCO + hydrogen atom, [H]; 436.3
O-H: CC(O)(C#N)CC[O] + hydrogen atom, [H]; 446.0
O-H: CC([O])(C#N)CCO + hydrogen atom, [H]; 461.1
C-C: C[C](O)CCO + [C]#N; 474.2

CC(O)(C#N)CF

C-C: C[C](O)C#N + [CH2]F; 327.5
C-C: methyl radical, [CH3] + N#C[C](O)CF; 337.0
C-O: C[C](C#N)CF + hydroxyl radical, [OH]; 362.5
C-H: CC(O)(C#N)[CH]F + hydrogen atom, [H]; 427.0
C-H: [CH2]C(O)(C#N)CF + hydrogen atom, [H]; 436.9
O-H: CC([O])(C#N)CF + hydrogen atom, [H]; 461.5
C-C: C[C](O)CF + [C]#N; 465.9
C-F: [CH2]C(C)(O)C#N + fluorine atom, [F]; 474.0

CC(O)(C#N)CO

C-C: C[C](O)C#N + [CH2]O; 320.4
C-C: methyl radical, [CH3] + N#C[C](O)CO; 340.7
C-O: C[C](C#N)CO + hydroxyl radical, [OH]; 370.9
C-O: [CH2]C(C)(O)C#N + hydroxyl radical, [OH]; 410.6
C-H: CC(O)(C#N)[CH]O + hydrogen atom, [H]; 412.6
C-H: [CH2]C(O)(C#N)CO + hydrogen atom, [H]; 435.5
O-H: CC(O)(C#N)C[O] + hydrogen atom, [H]; 450.5
O-H: CC([O])(C#N)CO + hydrogen atom, [H]; 458.7
C-C: C[C](O)CO + [C]#N; 472.8

CC(O)(C#N)C[N+](=O)[O-]

C-N: [CH2]C(C)(O)C#N + O=[N+][O-]; 254.1
C-C: C[C](O)C#N + [CH2][N+](=O)[O-]; 316.0
C-C: methyl radical, [CH3] + N#C[C](O)C[N+](=O)[O-]; 331.6
C-O: C[C](C#N)C[N+](=O)[O-] + hydroxyl radical, [OH]; 363.8
C-H: CC(O)(C#N)[CH][N+](=O)[O-] + hydrogen atom, [H]; 419.9
C-H: [CH2]C(O)(C#N)C[N+](=O)[O-] + hydrogen atom, [H]; 437.5
C-C: C[C](O)C[N+](=O)[O-] + [C]#N; 455.1
O-H: CC([O])(C#N)C[N+](=O)[O-] + hydrogen atom, [H]; 469.2

CC(O)(C#N)S(C)(=O)=O

C-S: C[C](O)C#N + C[S](=O)=O; 229.7
C-S: CC(O)(C#N)[S](=O)=O + methyl radical, [CH3]; 305.5
C-C: methyl radical, [CH3] + CS(=O)(=O)[C](O)C#N; 337.6
C-O: C[C](C#N)S(C)(=O)=O + hydroxyl radical, [OH]; 365.3
C-H: [CH2]C(O)(C#N)S(C)(=O)=O + hydrogen atom, [H]; 435.4
C-H: [CH2]S(=O)(=O)C(C)(O)C#N + hydrogen atom, [H]; 440.7
C-C: C[C](O)S(C)(=O)=O + [C]#N; 442.8

CC(O)(C#N)[N+](=O)[O-]

C-N: C[C](O)C#N + O=[N+][O-]; 184.7
C-C: methyl radical, [CH3] + N#C[C](O)[N+](=O)[O-]; 326.2
C-O: C[C](C#N)[N+](=O)[O-] + hydroxyl radical, [OH]; 365.5
C-C: C[C](O)[N+](=O)[O-] + [C]#N; 398.0
C-H: [CH2]C(O)(C#N)[N+](=O)[O-] + hydrogen atom, [H]; 437.0
O-H: CC([O])(C#N)[N+](=O)[O-] + hydrogen atom, [H]; 469.1